# Bond strengths (computed, isolated molecules, 298.15 K, from a machine-learned potential, ±0.6 kcal/mol)

## Cc1nc(CO)cc(C(N)=O)n1

bond: radicals formed; bond dissociation enthalpy (kcal/mol)
- C-C: methyl radical ([CH3]) + NC(=O)c1cc(CO)n[c]n1; 103.8
- C-C: Cc1n[c]cc(C(N)=O)n1 + [CH2]O; 97.8
- C-O: [CH2]c1cc(C(N)=O)nc(C)n1 + hydroxyl radical ([OH]); 85.1
- C-C: Cc1n[c]cc(CO)n1 + N[C]=O; 98.9
- C-N: Cc1nc([C]=O)cc(CO)n1 + amino radical ([NH2]); 106.0
- C-H: [CH2]c1nc(CO)cc(C(N)=O)n1 + hydrogen atom ([H]); 92.6
- C-H: Cc1nc([CH]O)cc(C(N)=O)n1 + hydrogen atom ([H]); 78.6
- O-H: Cc1nc(C[O])cc(C(N)=O)n1 + hydrogen atom ([H]); 107.1
- C-H: Cc1nc(CO)[c]c(C(N)=O)n1 + hydrogen atom ([H]); 117.2
- N-H: Cc1nc(CO)cc(C([NH])=O)n1 + hydrogen atom ([H]); 117.0

## Cc1nc(N(C)C)cc(C(C)(C)C)n1

- C-C: methyl radical ([CH3]) + CN(C)c1cc(C(C)(C)C)n[c]n1; 100.8
- C-N: Cc1n[c]cc(C(C)(C)C)n1 + C[N]C; 98.2
- C-N: C[N]c1cc(C(C)(C)C)nc(C)n1 + methyl radical ([CH3]); 78.4
- C-C: Cc1n[c]cc(N(C)C)n1 + tert-butyl radical (C[C](C)C); 96.3
- C-C: C[C](C)c1cc(N(C)C)nc(C)n1 + methyl radical ([CH3]); 77.1
- C-H: [CH2]c1nc(N(C)C)cc(C(C)(C)C)n1 + hydrogen atom ([H]); 93.2
- C-H: [CH2]N(C)c1cc(C(C)(C)C)nc(C)n1 + hydrogen atom ([H]); 91.0
- C-H: Cc1nc(N(C)C)[c]c(C(C)(C)C)n1 + hydrogen atom ([H]); 111.4
- C-H: [CH2]C(C)(C)c1cc(N(C)C)nc(C)n1 + hydrogen atom ([H]); 102.3

## Cc1nc(O)cc(N(C)C)n1

- C-C: methyl radical ([CH3]) + CN(C)c1cc(O)n[c]n1; 101.8
- C-O: Cc1n[c]cc(N(C)C)n1 + hydroxyl radical ([OH]); 116.2
- C-N: Cc1n[c]cc(O)n1 + C[N]C; 99.7
- C-N: C[N]c1cc(O)nc(C)n1 + methyl radical ([CH3]); 79.0
- C-H: [CH2]c1nc(O)cc(N(C)C)n1 + hydrogen atom ([H]); 93.3
- O-H: Cc1nc([O])cc(N(C)C)n1 + hydrogen atom ([H]); 101.7
- C-H: Cc1nc(O)[c]c(N(C)C)n1 + hydrogen atom ([H]); 114.9
- C-H: [CH2]N(C)c1cc(O)nc(C)n1 + hydrogen atom ([H]); 91.4

## Cc1nc(S)cc([N+](=O)[O-])n1

- C-C: methyl radical ([CH3]) + O=[N+]([O-])c1cc(S)n[c]n1; 105.0
- C-S: Cc1n[c]cc([N+](=O)[O-])n1 + sulfanyl radical ([SH]); 86.2
- C-H: [CH2]c1nc(S)cc([N+](=O)[O-])n1 + hydrogen atom ([H]); 92.7
- S-H: Cc1nc([S])cc([N+](=O)[O-])n1 + hydrogen atom ([H]); 90.1
- C-H: Cc1nc(S)[c]c([N+](=O)[O-])n1 + hydrogen atom ([H]); 117.3
- C-N: Cc1n[c]cc(S)n1 + O=[N+][O-]; 63.9

## Clc1cc(-c2ccccc2)ncn1

- C-Cl: chlorine atom ([Cl]) + [c]1cc(-c2ccccc2)ncn1; 92.6
- C-C: Clc1c[c]ncn1 + phenyl radical ([c]1ccccc1); 115.4
- C-H: Clc1[c]c(-c2ccccc2)ncn1 + hydrogen atom ([H]); 114.1
- C-H: Clc1cc(-c2[c]cccc2)ncn1 + hydrogen atom ([H]); 111.7
- C-H: Clc1cc(-c2c[c]ccc2)ncn1 + hydrogen atom ([H]); 113.0
- C-H: Clc1cc(-c2cc[c]cc2)ncn1 + hydrogen atom ([H]); 113.0
- C-H: Clc1cc(-c2ccccc2)n[c]n1 + hydrogen atom ([H]); 109.1

## Fc1cc(-c2ccccc2)ncn1

- C-F: fluorine atom ([F]) + [c]1cc(-c2ccccc2)ncn1; 126.5
- C-C: Fc1c[c]ncn1 + phenyl radical ([c]1ccccc1); 115.9
- C-H: Fc1[c]c(-c2ccccc2)ncn1 + hydrogen atom ([H]); 114.8
- C-H: Fc1cc(-c2[c]cccc2)ncn1 + hydrogen atom ([H]); 111.7
- C-H: Fc1cc(-c2c[c]ccc2)ncn1 + hydrogen atom ([H]); 112.9
- C-H: Fc1cc(-c2cc[c]cc2)ncn1 + hydrogen atom ([H]); 113.0
- C-H: Fc1cc(-c2ccccc2)n[c]n1 + hydrogen atom ([H]); 109.3

## Fc1cc(C(F)(F)F)nc(Br)n1

- C-F: fluorine atom ([F]) + FC(F)(F)c1c[c]nc(Br)n1; 126.1
- C-C: Fc1c[c]nc(Br)n1 + F[C](F)F; 102.8
- C-F: F[C](F)c1cc(F)nc(Br)n1 + fluorine atom ([F]); 117.0
- C-Br: Fc1cc(C(F)(F)F)n[c]n1 + bromine atom ([Br]); 77.8
- C-H: Fc1[c]c(C(F)(F)F)nc(Br)n1 + hydrogen atom ([H]); 118.6

## Fc1nc(Cl)cc(-c2ccccc2)n1

- C-F: fluorine atom ([F]) + Clc1cc(-c2ccccc2)n[c]n1; 129.1
- C-Cl: Fc1n[c]cc(-c2ccccc2)n1 + chlorine atom ([Cl]); 93.2
- C-C: Fc1n[c]cc(Cl)n1 + phenyl radical ([c]1ccccc1); 116.8
- C-H: Fc1nc(Cl)[c]c(-c2ccccc2)n1 + hydrogen atom ([H]); 115.8
- C-H: Fc1nc(Cl)cc(-c2[c]cccc2)n1 + hydrogen atom ([H]); 111.6
- C-H: Fc1nc(Cl)cc(-c2c[c]ccc2)n1 + hydrogen atom ([H]); 113.0
- C-H: Fc1nc(Cl)cc(-c2cc[c]cc2)n1 + hydrogen atom ([H]); 113.1